Bond lengths and angles of CC[C@H](O)/C=C/F, computed (gas phase, atoms numbered as in the SMILES, hydrogens last)

bond: length (Å)
- C1-C2: 1.521
- C2-C3: 1.519
- C3-O4: 1.426
- C3-C5: 1.495
- C5=C6: 1.324
- C6-F7: 1.341

angle: value (degrees)
- C1-C2-C3: 112.6
- C2-C3-O4: 106.4
- C2-C3-C5: 112.6
- O4-C3-C5: 110.4
- C3-C5-C6: 121.8
- C5-C6-F7: 122.0